Calculated electron affinities of radicals (gas phase, 298.15 K, machine-learned potential, ±2 kJ/mol)

radical: anion; electron affinity (kJ/mol)
CC(CBr)OC(=O)[CH]C(F)(F)F: CC(CBr)OC(=O)[CH-]C(F)(F)F; 283